Conformers (calculated, gas phase, atoms numbered as in the SMILES, hydrogens last, ±0.4 kJ/mol)

CO[C@](O)(C[SiH3])C(N)=O

conformer: shape | relative energy (kJ/mol)
- 1: C1-O2-C3-O4 -52°; O2-C3-O4-H13 126°; O2-C3-C5-Si6 65°; O2-C3-C7-N8 46°; C3-C7-N8-H19 -177°; hydrogen bond O4-H···O9 1.96 Å | 0.00
- 2: C1-O2-C3-O4 -52°; O2-C3-O4-H13 124°; O2-C3-C5-Si6 -175°; O2-C3-C7-N8 47°; C3-C7-N8-H19 -177°; hydrogen bond O4-H···O9 1.97 Å | 1.46
- 3: C1-O2-C3-O4 59°; O2-C3-O4-H13 114°; O2-C3-C5-Si6 -170°; O2-C3-C7-N8 47°; C3-C7-N8-H19 -173°; hydrogen bond O4-H···O9 2.00 Å | 5.52
- 4: C1-O2-C3-O4 61°; O2-C3-O4-H13 129°; O2-C3-C5-Si6 -52°; O2-C3-C7-N8 35°; C3-C7-N8-H19 -20°; hydrogen bond O4-H···O9 2.04 Å | 8.28
- 5: C1-O2-C3-O4 59°; O2-C3-O4-H13 116°; O2-C3-C5-Si6 102°; O2-C3-C7-N8 46°; C3-C7-N8-H19 -21°; hydrogen bond O4-H···O9 1.98 Å | 9.58

CO[C@](O)(C[SiH3])CC(=O)O

- 1: C1-O2-C3-O4 53°; O2-C3-O4-H14 69°; O2-C3-C5-Si6 -44°; O2-C3-C7-C8 -60°; C3-C7-C8-O9 -41°; hydrogen bond O4-H···O9 1.92 Å | 0.00
- 2: C1-O2-C3-O4 -54°; O2-C3-O4-H14 -67°; O2-C3-C5-Si6 48°; O2-C3-C7-C8 53°; C3-C7-C8-O9 74° | 10.47
- 3: C1-O2-C3-O4 -60°; O2-C3-O4-H14 92°; O2-C3-C5-Si6 49°; O2-C3-C7-C8 -79°; C3-C7-C8-O9 -36°; hydrogen bond O4-H···O9 1.87 Å | 10.95
- 4: C1-O2-C3-O4 -58°; O2-C3-O4-H14 91°; O2-C3-C5-Si6 -44°; O2-C3-C7-C8 -77°; C3-C7-C8-O9 -38°; hydrogen bond O4-H···O9 1.88 Å | 12.06
- 5: C1-O2-C3-O4 -61°; O2-C3-O4-H14 91°; O2-C3-C5-Si6 161°; O2-C3-C7-C8 -80°; C3-C7-C8-O9 -34°; hydrogen bond O4-H···O9 1.87 Å | 12.38

CO[C@](O)(C[SiH3])CCO

- 1: C1-O2-C3-O4 53°; O2-C3-O4-H13 77°; O2-C3-C5-Si6 -44°; O2-C3-C7-C8 -53°; C3-C7-C8-O9 -63°; hydrogen bond O4-H···O9 1.89 Å | 0.00
- 2: C1-O2-C3-O4 53°; O2-C3-O4-H13 75°; O2-C3-C5-Si6 -45°; O2-C3-C7-C8 -58°; C3-C7-C8-O9 -62°; hydrogen bond O4-H···O9 1.92 Å | 1.84
- 3: C1-O2-C3-O4 59°; O2-C3-O4-H13 72°; O2-C3-C5-Si6 -178°; O2-C3-C7-C8 -56°; C3-C7-C8-O9 -62°; hydrogen bond O4-H···O9 1.94 Å | 4.07
- 4: C1-O2-C3-O4 63°; O2-C3-O4-H13 64°; O2-C3-C5-Si6 -174°; O2-C3-C7-C8 63°; C3-C7-C8-O9 -69°; hydrogen bond O9-H···O2 1.95 Å | 6.18
- 5: C1-O2-C3-O4 61°; O2-C3-O4-H13 63°; O2-C3-C5-Si6 -177°; O2-C3-C7-C8 -51°; C3-C7-C8-O9 76°; hydrogen bond O9-H···O2 1.96 Å | 7.94